**Enthalpies of isomers (calculated, isolated molecules, 298.15 K, from a machine-learned potential, ±3 kJ/mol)**

C12H6F3N3:

| isomer | enthalpy above the lowest of these (kJ/mol) |
| --- | --- |
| N#Cc1ccnc(-c2ccc(C(F)(F)F)cc2)n1 | 0.0 |
| FC(F)(F)c1ccc2cc3nncnc3cc2c1 | 58.2 |

C8H4F3N3OS:

| isomer | enthalpy above the lowest of these (kJ/mol) |
| --- | --- |
| FC(F)(F)Oc1cnc2nc(S)ccc2n1 | 0.0 |
| O/N=C/c1cc2sncc2nc1C(F)(F)F | 168.4 |